Calculated bonds broken and formed (gas phase, 298.15 K, bond dissociation enthalpies in kJ/mol, ±1.9 kJ/mol)

CN=CC(C)(C)C + N → CN=CC(C)(C)CN + [H][H]; broken C-H in CN=CC(C)(C)C 427.6, N-H in N 448.6; formed C-N in CN=CC(C)(C)CN 365.6, H-H in [H][H] 435.4; ΔH 876.2 - 801.0 = 75.2 kJ/mol

NCOC(=O)CO + BrBr → NBr + O=C(CO)OCBr; broken N-C in NCOC(=O)CO 382.1, Br-Br in BrBr 192.5; formed N-Br in NBr 217.8, C-Br in O=C(CO)OCBr 284.0; ΔH 574.6 - 501.8 = 72.8 kJ/mol

CC(C)C1CS1 + CCl → CC1CS1 + CC(C)Cl; broken C-C in CC(C)C1CS1 383.6, C-Cl in CCl 349.7; formed C-C in CC1CS1 387.8, C-Cl in CC(C)Cl 356.8; ΔH 733.3 - 744.6 = -11.3 kJ/mol

CSC1C=N1 + C → CC1C=N1 + CS; broken C-S in CSC1C=N1 324.7, C-H in C 438.0; formed C-C in CC1C=N1 395.0, S-H in CS 360.3; ΔH 762.7 - 755.3 = 7.4 kJ/mol